Electron affinities of radicals, computed (gas phase, 298.15 K, from a machine-learned potential, ±0.02 eV):

radical,anion,electron affinity (eV)
[CH2]C(=O)OCOC=CN,[CH2-]C(=O)OCOC=CN,1.980
CC(=O)OCOC=C[NH],CC(=O)OCOC=C[NH-],1.346
N#C[CH]F,N#C[CH-]F,1.576
[C]#CC1COC(C=O)C1,[C-]#CC1COC(C=O)C1,3.345
C#CC1CO[C](C=O)C1,C#CC1CO[C-](C=O)C1,1.309
[O]B(O)C1CCCO1,[O-]B(O)C1CCCO1,2.925